Tautomeric equilibria (calculated, isolated molecules, 298.15 K, ±0.6 kcal/mol):

{"tautomer_a": "CC(=O)Nc1cc(Cl)cc(C(C)=O)c1", "tautomer_b": "CC(=O)c1cc(Cl)cc(N=C(C)O)c1", "delta_h_a_to_b_kcal_per_mol": 9.9, "delta_g_a_to_b_kcal_per_mol": 10.5, "b_at_equilibrium": "<1"}
{"tautomer_a": "CC(=O)Nc1cc(Cl)cc(C(C)=O)c1", "tautomer_b": "C=C(O)c1cc(Cl)cc(NC(C)=O)c1", "delta_h_a_to_b_kcal_per_mol": 12.3, "delta_g_a_to_b_kcal_per_mol": 12.7, "b_at_equilibrium": "<1"}
{"tautomer_a": "CC(=O)Nc1cc(Cl)cc(C(C)=O)c1", "tautomer_b": "C=C(O)Nc1cc(Cl)cc(C(C)=O)c1", "delta_h_a_to_b_kcal_per_mol": 24.2, "delta_g_a_to_b_kcal_per_mol": 24.8, "b_at_equilibrium": "<1"}
{"tautomer_a": "CC(=O)Nc1cc(Cl)cc(C(C)=O)c1", "tautomer_b": "C=C(O)c1cc(Cl)cc(N=C(C)O)c1", "delta_h_a_to_b_kcal_per_mol": 22.0, "delta_g_a_to_b_kcal_per_mol": 22.9, "b_at_equilibrium": "<1"}